Electron affinities of radicals, calculated (isolated molecules, 298.15 K, ±0.6 kcal/mol):

| radical | anion | electron affinity (kcal/mol) |
| --- | --- | --- |
| CS(=O)(=O)c1nc(OCc2ccc(N[NH])nc2)cnc1CCl | CS(=O)(=O)c1nc(OCc2ccc(N[NH-])nc2)cnc1CCl | 29.4 |
| CS(=O)(=O)c1nc(OCc2ccc([N]N)nc2)cnc1CCl | CS(=O)(=O)c1nc(OCc2ccc([N-]N)nc2)cnc1CCl | 45.5 |
| [CH2]S(=O)(=O)c1nc[nH]c1C#Cc1c[nH]nc1C#CC(F)F | [CH2-]S(=O)(=O)c1nc[nH]c1C#Cc1c[nH]nc1C#CC(F)F | 55.6 |
| [CH2]S(=O)(=O)c1nc(OC2CCCN2)c[nH]1 | [CH2-]S(=O)(=O)c1nc(OC2CCCN2)c[nH]1 | 58.7 |
| [CH2]S(=O)(=O)c1ncnc(O)n1 | [CH2-]S(=O)(=O)c1ncnc(O)n1 | 62.4 |
| [CH2]S(=O)(=O)c1nc(OCc2ccc(NN)nc2)cnc1CCl | [CH2-]S(=O)(=O)c1nc(OCc2ccc(NN)nc2)cnc1CCl | 62.9 |
| [CH2]S(=O)(=O)c1csnn1 | [CH2-]S(=O)(=O)c1csnn1 | 65.3 |
| [CH2]S(=O)(=O)c1ncn[nH]1 | [CH2-]S(=O)(=O)c1ncn[nH]1 | 67.2 |
| [CH2]S(=O)(=O)c1ncc(NC(=O)Nc2cccc3ccccc23)s1 | [CH2-]S(=O)(=O)c1ncc(NC(=O)Nc2cccc3ccccc23)s1 | 68.3 |
| [CH2]S(=O)(=O)c1nc(S(N)(=O)=O)oc1O | [CH2-]S(=O)(=O)c1nc(S(N)(=O)=O)oc1O | 71.9 |
| CS(=O)(=O)C1=NC(OC2CCCN2)=C[N]1 | CS(=O)(=O)c1nc(OC2CCCN2)c[n-]1 | 72.7 |
| CS(=O)(=O)c1ncc(NC(=O)[N]c2cccc3ccccc23)s1 | CS(=O)(=O)c1ncc(NC(=O)[N-]c2cccc3ccccc23)s1 | 77.2 |
| CS(=O)(=O)c1ncc([N]C(=O)Nc2cccc3ccccc23)s1 | CS(=O)(=O)c1ncc([N-]C(=O)Nc2cccc3ccccc23)s1 | 82.4 |
| CS(=O)(=O)C1=C(C#Cc2c[nH]nc2C#CC(F)F)[N]C=N1 | CS(=O)(=O)c1nc[n-]c1C#Cc1c[nH]nc1C#CC(F)F | 87.9 |
| CS(=O)(=O)c1nc(S(N)(=O)=O)oc1[O] | CS(=O)(=O)c1nc(S(N)(=O)=O)oc1[O-] | 90.4 |
| CS(=O)(=O)c1nc[nH]c1C#CC1=C[N]N=C1C#CC(F)F | CS(=O)(=O)c1nc[nH]c1C#Cc1c[n-]nc1C#CC(F)F | 91.7 |
| CS(=O)(=O)c1nc(S([NH])(=O)=O)oc1O | CS(=O)(=O)c1nc(S([NH-])(=O)=O)oc1O | 95.6 |
| CS(=O)(=O)C1=NC=N[N]1 | CS(=O)(=O)c1ncn[n-]1 | 98.7 |
| CS(=O)(=O)c1ncnc([O])n1 | CS(=O)(=O)c1ncnc([O-])n1 | 114.5 |